Computed electron affinities of radicals (gas phase, 298.15 K, ±0.5 kcal/mol)

| radical | anion | electron affinity (kcal/mol) |
| --- | --- | --- |
| C=NOC(=O)[CH]CF | C=NOC(=O)[CH-]CF | 54.3 |
| [CH2]C(=O)Oc1cc([N+](=O)[O-])on1 | [CH2-]C(=O)Oc1cc([N+](=O)[O-])on1 | 67.6 |